Enthalpies of homolysis of FC1=NNCC1 (calculated, gas phase, 298.15 K, ±1.8 kJ/mol):

bond: radicals formed; enthalpy of homolysis (kJ/mol)
- C-F: fluorine atom ([F]) + [C]1=NNCC1; 528.1
- C-H: FC1=NN[CH]C1 + hydrogen atom ([H]); 379.1
- N-H: FC1=N[N]CC1 + hydrogen atom ([H]); 359.6
- C-H: FC1=NNC[CH]1 + hydrogen atom ([H]); 345.3